Enthalpies of isomers (calculated, isolated molecules, 298.15 K):

**C11H13NO2 (±1 kJ/mol)**

isomer	relative enthalpy (kJ/mol)
COC(=O)/C=C(/C)c1ccc(N)cc1	11.1
COC(=O)/C=C(\C)c1ccc(N)cc1	0.0

**C7H11NO2S (±0.9 kJ/mol)**

isomer	relative enthalpy (kJ/mol)
CC(=O)NCC(=O)/C=C\CS	4.7
CC(=O)NCC(=O)/C=C/CS	0.0

**C3H5Cl2N (±0.7 kJ/mol)**

isomer	relative enthalpy (kJ/mol)
C/N=C(/Cl)CCl	23.9
C/N=C(\Cl)CCl	0.0

**C8H14N2O2S2 (±1 kJ/mol)**

isomer	relative enthalpy (kJ/mol)
O/N=C\[C@@H]1CN[C@@H]2S[C@H](O)SC[C@@H]2C1	10.5
O/N=C\[C@@H]1CN[C@@H]2S[C@@H](O)SC[C@@H]2C1	6.6
O/N=C/[C@@H]1CN[C@H]2S[C@@H](O)SC[C@@H]2C1	0.7
O/N=C/[C@@H]1CN[C@@H]2S[C@H](O)SC[C@H]2C1	0.0

**C10H16O2 (±0.9 kJ/mol)**

isomer	relative enthalpy (kJ/mol)
O=C(O)[C@H]1CC[C@@H](C2CC2)CC1	6.0
O=C(O)[C@H]1CC[C@H](C2CC2)CC1	0.0

**C15H24F3N3OS (±1.4 kJ/mol)**

isomer	relative enthalpy (kJ/mol)
N#C[C@@H]1C[C@@H](OCCCC[C@H]2C[C@@H](C(F)(F)F)CN2)[C@H]1SCN	12.8
N#C[C@@H]1C[C@@H](OCCCC[C@@H]2C[C@H](C(F)(F)F)CN2)[C@@H]1SCN	3.0
N#C[C@@H]1C[C@@H](OCCCC[C@@H]2C[C@@H](C(F)(F)F)CN2)[C@@H]1SCN	1.1
N#C[C@@H]1C[C@@H](OCCCC[C@H]2C[C@@H](C(F)(F)F)CN2)[C@@H]1SCN	0.0

**C9H12O4 (±2 kJ/mol)**

isomer	relative enthalpy (kJ/mol)
C=CCCC(=O)C(=O)COC(C)=O	55.3
C=C(C)CC(=O)C(=O)COC(C)=O	46.8
O=C(O)CC(=O)C(=O)CC1CCC1	40.1
C=C(C)CC(=O)C(=O)CCC(=O)O	0.0

**C8H15O2P (±0.9 kJ/mol)**

isomer	relative enthalpy (kJ/mol)
CC(=O)CC/C(O)=C/P(C)C	0.8
CC(=O)CC/C(O)=C\P(C)C	0.0